**Tautomeric equilibria, calculated (isolated molecules, 298.15 K, machine-learned potential, ±1.9 kJ/mol)**

{"tautomer_a": "CN(C=C(N)O)N=O", "tautomer_b": "CN(CC(N)=O)N=O", "delta_h_a_to_b_kj_per_mol": -79.3, "delta_g_a_to_b_kj_per_mol": -82.1}
{"tautomer_a": "CN(CC(=N)O)N=O", "tautomer_b": "CN(CC(N)=O)N=O", "delta_h_a_to_b_kj_per_mol": -55.8, "delta_g_a_to_b_kj_per_mol": -54.6}
{"tautomer_a": "C=C(O)Oc1cc(OC)nc([N+](=O)[O-])n1", "tautomer_b": "COc1cc(OC(C)=O)nc([N+](=O)[O-])n1", "delta_h_a_to_b_kj_per_mol": -83.3, "delta_g_a_to_b_kj_per_mol": -87.4}
{"tautomer_a": "O=CCNC(O)=NCF", "tautomer_b": "O=CCNC(=O)NCF", "delta_h_a_to_b_kj_per_mol": -62.8, "delta_g_a_to_b_kj_per_mol": -64.8}
{"tautomer_a": "OC=CN=C(O)NCF", "tautomer_b": "O=CCNC(=O)NCF", "delta_h_a_to_b_kj_per_mol": -79.0, "delta_g_a_to_b_kj_per_mol": -81.7}
{"tautomer_a": "OC=CNC(O)=NCF", "tautomer_b": "O=CCNC(=O)NCF", "delta_h_a_to_b_kj_per_mol": -81.4, "delta_g_a_to_b_kj_per_mol": -86.9}
{"tautomer_a": "O=CCN=C(O)NCF", "tautomer_b": "O=CCNC(=O)NCF", "delta_h_a_to_b_kj_per_mol": -68.0, "delta_g_a_to_b_kj_per_mol": -71.7}
{"tautomer_a": "COC(N)C(O)=NCCC#N", "tautomer_b": "COC(N)C(=O)NCCC#N", "delta_h_a_to_b_kj_per_mol": -58.8, "delta_g_a_to_b_kj_per_mol": -59.2}
{"tautomer_a": "COC(=N)C(O)NCCC#N", "tautomer_b": "COC(N)C(=O)NCCC#N", "delta_h_a_to_b_kj_per_mol": -61.4, "delta_g_a_to_b_kj_per_mol": -62.4}
{"tautomer_a": "COC(N)=C(O)NCCC#N", "tautomer_b": "COC(N)C(=O)NCCC#N", "delta_h_a_to_b_kj_per_mol": -115.3, "delta_g_a_to_b_kj_per_mol": -111.9}
{"tautomer_a": "O=C(OC=[N+]([O-])O)c1cccc(C(F)(F)F)c1", "tautomer_b": "O=C(OC[N+](=O)[O-])c1cccc(C(F)(F)F)c1", "delta_h_a_to_b_kj_per_mol": -66.7, "delta_g_a_to_b_kj_per_mol": -63.7}
{"tautomer_a": "C=C(O)Oc1ccnc(F)c1", "tautomer_b": "CC(=O)Oc1ccnc(F)c1", "delta_h_a_to_b_kj_per_mol": -102.2, "delta_g_a_to_b_kj_per_mol": -104.0}